Calculated conformers (gas phase, atoms numbered as in the SMILES, hydrogens last, machine-learned potential, ±0.4 kJ/mol)

**C[P@](C[N+](=O)[O-])[C@H]1c2ncn(CN)c2CCS[C@@]1(S)C(C)(C)CCl**

conformer: shape | energy above the lowest (kJ/mol)
1: C1-P2-C3-N4 -45°; P2-C3-N4-O5 -146°; C1-P2-C7-C8 67°; C10-N11-C12-N13 99°; N11-C12-N13-H34 61° | 0.0
2: C1-P2-C3-N4 76°; P2-C3-N4-O5 86°; C1-P2-C7-C8 64°; C10-N11-C12-N13 -107°; N11-C12-N13-H34 -171° | 12.6
3: C1-P2-C3-N4 96°; P2-C3-N4-O5 -77°; C1-P2-C7-C8 57°; C10-N11-C12-N13 -113°; N11-C12-N13-H34 -167° | 13.8
4: C1-P2-C3-N4 -47°; P2-C3-N4-O5 94°; C1-P2-C7-C8 158°; C10-N11-C12-N13 -85°; N11-C12-N13-H34 -67° | 20.3
5: C1-P2-C3-N4 82°; P2-C3-N4-O5 -86°; C1-P2-C7-C8 126°; C10-N11-C12-N13 -109°; N11-C12-N13-H34 -170° | 20.9

**C[P@](C[N+](=O)[O-])[C@@H]1c2ncn(CN)c2CCS[C@]1(S)C(C)(C)CCl**

1: C1-P2-C3-N4 -69°; P2-C3-N4-O5 -98°; C1-P2-C7-C8 27°; C10-N11-C12-N13 96°; N11-C12-N13-H34 -56° | 0.0
2: C1-P2-C3-N4 84°; P2-C3-N4-O5 -80°; C1-P2-C7-C8 36°; C10-N11-C12-N13 -104°; N11-C12-N13-H34 -63° | 1.0
3: C1-P2-C3-N4 87°; P2-C3-N4-O5 -77°; C1-P2-C7-C8 42°; C10-N11-C12-N13 96°; N11-C12-N13-H34 -58° | 2.3
4: C1-P2-C3-N4 -58°; P2-C3-N4-O5 -91°; C1-P2-C7-C8 6°; C10-N11-C12-N13 -90°; N11-C12-N13-H34 60° | 13.6
5: C1-P2-C3-N4 -47°; P2-C3-N4-O5 -82°; C1-P2-C7-C8 -51°; C10-N11-C12-N13 -109°; N11-C12-N13-H34 72° | 15.1

**C[P@](C[N+](=O)[O-])[C@@H]1c2ncn(CN)c2CCS[C@@]1(S)C(C)(C)CCl**

1: C1-P2-C3-N4 85°; P2-C3-N4-O5 -83°; C1-P2-C7-C8 -20°; C10-N11-C12-N13 95°; N11-C12-N13-H34 -57° | 0.0
2: C1-P2-C3-N4 86°; P2-C3-N4-O5 -81°; C1-P2-C7-C8 48°; C10-N11-C12-N13 -102°; N11-C12-N13-H34 -64° | 3.3
3: C1-P2-C3-N4 83°; P2-C3-N4-O5 -84°; C1-P2-C7-C8 48°; C10-N11-C12-N13 -102°; N11-C12-N13-H34 -64° | 3.9
4: C1-P2-C3-N4 172°; P2-C3-N4-O5 -113°; C1-P2-C7-C8 61°; C10-N11-C12-N13 106°; N11-C12-N13-H34 -57° | 6.8
5: C1-P2-C3-N4 85°; P2-C3-N4-O5 -84°; C1-P2-C7-C8 49°; C10-N11-C12-N13 -100°; N11-C12-N13-H34 -64° | 12.3

**C[P@](C[N+](=O)[O-])c1ccc2ncncc2c1C[C@]1(F)CCC[C@H]1S**

1: C1-P2-C3-N4 -72°; P2-C3-N4-O5 -97°; C1-P2-C7-C8 -4°; C15-C16-C17-C18 -85°; C16-C17-C18-F19 154° | 0.0
2: C1-P2-C3-N4 87°; P2-C3-N4-O5 91°; C1-P2-C7-C8 35°; C15-C16-C17-C18 88°; C16-C17-C18-F19 51° | 0.7
3: C1-P2-C3-N4 99°; P2-C3-N4-O5 -88°; C1-P2-C7-C8 48°; C15-C16-C17-C18 81°; C16-C17-C18-F19 -70° | 4.1
4: C1-P2-C3-N4 -54°; P2-C3-N4-O5 76°; C1-P2-C7-C8 44°; C15-C16-C17-C18 82°; C16-C17-C18-F19 -70° | 6.9
5: C1-P2-C3-N4 84°; P2-C3-N4-O5 98°; C1-P2-C7-C8 50°; C15-C16-C17-C18 -84°; C16-C17-C18-F19 58° | 7.5

**C[P@](C[N+](=O)[O-])c1cccc(N)n1**

1: C1-P2-C3-N4 -37°; P2-C3-N4-O5 -80°; C1-P2-C7-C8 -18°; C10-C11-N12-H22 -164° | 0.0
2: C1-P2-C3-N4 -55°; P2-C3-N4-O5 -95°; C1-P2-C7-C8 -159°; C10-C11-N12-H22 -163° | 1.2
3: C1-P2-C3-N4 -55°; P2-C3-N4-O5 83°; C1-P2-C7-C8 -159°; C10-C11-N12-H22 26° | 4.0
4: C1-P2-C3-N4 84°; P2-C3-N4-O5 -76°; C1-P2-C7-C8 -128°; C10-C11-N12-H22 26° | 5.9
5: C1-P2-C3-N4 172°; P2-C3-N4-O5 66°; C1-P2-C7-C8 -128°; C10-C11-N12-H22 27° | 6.5

**C[P@](C[N+](=O)[O-])c1ccccc1**

1: C1-P2-C3-N4 -59°; P2-C3-N4-O5 -97°; C1-P2-C7-C8 -156° | 0.0
2: C1-P2-C3-N4 75°; P2-C3-N4-O5 92°; C1-P2-C7-C8 -138° | 8.1
3: C1-P2-C3-N4 -179°; P2-C3-N4-O5 94°; C1-P2-C7-C8 41° | 11.5